Heats of reaction, computed (isolated molecules, 298.15 K, ±0.03 eV)

reaction: type | ΔH (eV)
- CC(=O)CC(O)c1ccc(Cl)cc1 + chlorine, ClCl → CC(=O)CC(O)(Cl)c1ccc(Cl)cc1 + hydrogen chloride, Cl: chlorination of a saturated carbon | -1.451
- CC(=O)CC(O)c1ccc([N+](=O)[O-])cc1 + 3 hydrogen, [H][H] → CC(=O)CC(O)c1ccc(N)cc1 + 2 water, O: reduction of the nitro group with hydrogen | -4.710
- CC(=O)CC(O)c1ccco1 + methanol, CO → COC(C)(O)CC(O)c1ccco1: addition of methanol to the carbonyl group | -0.383
- CC(=O)CCC(=O)CC(O)S(C)(=O)=O + hydrogen, [H][H] → CC(O)CCC(=O)CC(O)S(C)(=O)=O: hydrogenation of the C=O bond | -0.450
- CC(=O)NC(O)CC(=O)CC(C)(C)C + hydrogen cyanide, C#N → CC(=O)NC(O)CC(O)(C#N)CC(C)(C)C: addition of hydrogen cyanide to the carbonyl group | -0.236
- CC(=O)NCC(=O)CC(O)C=O + hydrogen cyanide, C#N → CC(=O)NCC(O)(C#N)CC(O)C=O: addition of hydrogen cyanide to the carbonyl group | -0.664
- CC(=O)OC(O)CC(=O)CCO + methane, C → CCC(=O)CC(O)OC(C)=O + methanol, CO: exchange of groups with methane | 0.355
- CC(C)CC(=O)CC(O)CF + methylamine, CN → CN=C(CC(C)C)CC(O)CF + water, O: imine formation with methylamine | -0.045
- CC(C)CC(=O)CC(O)c1ccccc1 + chlorine, ClCl → CC(C)CC(=O)CC(O)c1cccc(Cl)c1 + hydrogen chloride, Cl: chlorination of the aromatic ring | -1.289
- CC(O)CC(=O)CN(C)C → CC=CC(=O)CN(C)C + water, O: loss of water | 0.476
- CC(O)CC(=O)CS(C)(=O)=O → CC=CC(=O)CS(C)(=O)=O + water, O: loss of water | 0.470
- CC(O)CC(=O)C[N+](=O)[O-] + methane, C → CCC(=O)C[N+](=O)[O-] + ethanol, CCO: exchange of groups with methane | 0.336